**Reaction thermochemistry, calculated (isolated molecules, 298.15 K, machine-learned potential, ±0.6 kcal/mol)**

{"reaction": "CC(=O)NC1CCOO1 + water, O -> acetic acid, CC(=O)O + NC1CCOO1", "reaction_enthalpy_kcal_per_mol": 2.4}
{"reaction": "CC(=O)NC1CCSC1 + chlorine, ClCl -> CC(=O)NC1CCSC1Cl + hydrogen chloride, Cl", "reaction_enthalpy_kcal_per_mol": -29.5}
{"reaction": "CC(=O)NC1CNC1 + chlorine, ClCl -> CC(=O)NC1CNC1Cl + hydrogen chloride, Cl", "reaction_enthalpy_kcal_per_mol": -36.7}
{"reaction": "CC(=O)NC1CNCS1 + chlorine, ClCl -> CC(=O)NC1(Cl)CNCS1 + hydrogen chloride, Cl", "reaction_enthalpy_kcal_per_mol": -27.1}